Enthalpies of homolysis of COC(=O)C(N)CO (computed, gas phase, 298.15 K, some bonds left out, machine-learned potential, ±0.5 kcal/mol):

{"bond": "O-H", "radicals_formed": "COC(=O)C(N)C[O] + hydrogen atom, [H]", "enthalpy_of_homolysis_kcal_per_mol": 107.3}
{"bond": "N-H", "radicals_formed": "COC(=O)C([NH])CO + hydrogen atom, [H]", "enthalpy_of_homolysis_kcal_per_mol": 101.9}
{"bond": "C-O", "radicals_formed": "methoxy radical, C[O] + NC([C]=O)CO", "enthalpy_of_homolysis_kcal_per_mol": 100.6}
{"bond": "C-H", "radicals_formed": "[CH2]OC(=O)C(N)CO + hydrogen atom, [H]", "enthalpy_of_homolysis_kcal_per_mol": 99.7}
{"bond": "C-O", "radicals_formed": "[CH2]C(N)C(=O)OC + hydroxyl radical, [OH]", "enthalpy_of_homolysis_kcal_per_mol": 97.1}
{"bond": "C-H", "radicals_formed": "COC(=O)C(N)[CH]O + hydrogen atom, [H]", "enthalpy_of_homolysis_kcal_per_mol": 94.1}
{"bond": "C-C", "radicals_formed": "CO[C]=O + N[CH]CO", "enthalpy_of_homolysis_kcal_per_mol": 87.9}
{"bond": "C-N", "radicals_formed": "COC(=O)[CH]CO + amino radical, [NH2]", "enthalpy_of_homolysis_kcal_per_mol": 82.6}
{"bond": "C-H", "radicals_formed": "COC(=O)[C](N)CO + hydrogen atom, [H]", "enthalpy_of_homolysis_kcal_per_mol": 81.7}
{"bond": "C-C", "radicals_formed": "COC(=O)[CH]N + [CH2]O", "enthalpy_of_homolysis_kcal_per_mol": 70.1}